Bond lengths and angles of N[C@@H](CF)Cc1ccc(Cl)cc1 (computed, isolated molecules, atoms numbered as in the SMILES, hydrogens last)

bond     length (Å)
N1-C2    1.456
C2-C3    1.508
C3-F4    1.391
C2-C5    1.529
C5-C6    1.504
C6:C7    1.396
C7:C8    1.389
C8:C9    1.389
C9-Cl10  1.732
C9:C11   1.387
C11:C12  1.391
C12:C6   1.394
N1-H13   1.012
N1-H14   1.012
C2-H15   1.099
C3-H16   1.090
C3-H17   1.090
C5-H18   1.091
C5-H19   1.092
C7-H20   1.083
C8-H21   1.080
C11-H22  1.080
C12-H23  1.082

angle        value (degrees)
N1-C2-C3     108.4
N1-C2-C5     109.8
C3-C2-C5     109.5
C2-C3-F4     109.4
C2-C5-C6     111.9
C5-C6-C7     120.5
C5-C6-C12    121.0
C7-C6-C12    118.4
C6-C7-C8     121.2
C7-C8-C9     119.1
C8-C9-Cl10   119.5
C8-C9-C11    121.0
Cl10-C9-C11  119.6
C9-C11-C12   119.1